Conformers of FC(F)CC=C=Cc1ccc(C(F)(F)F)cc1, computed (isolated molecules, atoms numbered as in the SMILES, hydrogens last, from a machine-learned potential, ±0.4 kJ/mol)

conformer	shape	relative energy (kJ/mol)
1	F1-C2-C4-C5 -61°; C2-C4-C5-C6 -116°; C6-C7-C8-C9 -4°; C10-C11-C12-F13 -91°	0.0
2	F1-C2-C4-C5 -61°; C2-C4-C5-C6 -116°; C6-C7-C8-C9 -175°; C10-C11-C12-F13 152°	0.0
3	F1-C2-C4-C5 -178°; C2-C4-C5-C6 -110°; C6-C7-C8-C9 -175°; C10-C11-C12-F13 -153°	0.2
4	F1-C2-C4-C5 175°; C2-C4-C5-C6 -9°; C6-C7-C8-C9 -9°; C10-C11-C12-F13 -74°	1.6
5	F1-C2-C4-C5 60°; C2-C4-C5-C6 -121°; C6-C7-C8-C9 -2°; C10-C11-C12-F13 -156°	2.3